## Geometry and vibrations, computed (isolated molecules, Å, at the energy minimum)

### C#Cc1c(NC)sc(CO)c1N(C)C, C10H14N2OS

28
C10H14N2OS
H 1.3937 -2.5706 1.0535
C 0.6230 3.1083 -2.7568
H -2.1573 -1.7569 0.3267
H -1.4946 -3.1323 1.2304
O 2.2588 -2.6414 0.6181
N -0.2317 -1.4752 1.2159
H -0.8258 -2.7170 -0.3540
C -1.2428 -2.3084 0.5638
H 0.1337 3.9990 -3.1397
H -4.1220 1.3164 0.0911
C -0.5161 0.6127 -0.2346
S 1.9068 0.9380 -1.0404
C -1.9065 0.8454 -0.0841
C 0.2677 -0.4483 0.3554
C -0.7115 -0.9417 2.4899
H 1.6133 3.3957 -2.4052
C 0.2584 1.4511 -1.0077
H -0.9650 -1.7743 3.1449
C 2.6921 -1.3093 0.4612
H 3.4915 -1.3103 -0.2804
H 0.7401 2.3856 -3.5695
C 1.5839 -0.3966 0.0135
C -3.0851 1.1087 -0.0027
N -0.1554 2.5907 -1.6497
H -1.1565 2.6255 -1.7645
H 3.1194 -0.9297 1.3967
H -1.5942 -0.3042 2.3730
H 0.0821 -0.3611 2.9553

Vibrational wavenumbers, cm⁻¹: 54, 60, 79, 87, 112, 132, 154, 162, 171, 193, 226, 232, 259, 267, 310, 357, 387, 413, 419, 444, 476, 502, 542, 559, 563, 619, 633, 673, 683, 735, 835, 871, 967, 996, 1046, 1063, 1072, 1095, 1125, 1150, 1177, 1202, 1207, 1231, 1254, 1285, 1350, 1375, 1416, 1439, 1442, 1466, 1478, 1489, 1494, 1499, 1508, 1511, 1518, 1521, 1527, 1587, 1617, 2145, 2987, 3003, 3010, 3013, 3074, 3088, 3088, 3091, 3128, 3131, 3144, 3459, 3582, 3603
Zero-point energy: 142.8 kcal/mol
Entropy at 298.15 K (vibrations below 60 cm^-1 counted as 60): 526.0 J/(mol K)
Rotational constants (GHz): 0.804, 0.547, 0.353

### C#Cc1c(NC=O)c(F)cc(F)c1/C(=N/OB(O)O)C(F)(F)F, C11H6BF5N2O4

29
C11H6BF5N2O4
F 0.4088 2.1754 -2.8879
C -1.6141 -0.2286 1.8214
C -1.7022 -2.1513 -1.1397
C -1.2264 0.7905 2.6910
O 4.3343 -0.1765 -3.6646
O -3.5918 -2.6498 3.5267
H 3.8189 -0.5094 -0.5816
O 2.3905 0.2822 -2.4310
C -0.1399 1.0815 -2.3638
C -0.2538 1.7155 2.3745
O 4.3797 -0.5787 -1.3587
N -2.6075 -1.1530 2.1410
C -2.7866 -1.7673 3.3601
F -1.3972 1.3823 -2.0354
H 3.7712 0.1434 -4.3701
H -3.0798 -1.6012 1.3688
F -1.8330 0.8957 3.8781
H 0.0182 2.4897 3.0747
C 0.3364 1.6385 1.1255
C -0.9988 -0.2683 0.5606
B 3.7235 -0.1685 -2.4596
F -0.1816 0.1429 -3.3028
F 1.2624 2.5434 0.8029
H -2.1370 -1.3829 4.1523
C 0.6298 0.6282 -1.1279
N 1.8487 0.2504 -1.1607
H -1.9773 -2.9102 -1.8307
C -0.0209 0.6727 0.2010
C -1.3746 -1.2866 -0.3642

Vibrational wavenumbers, cm⁻¹: 18, 35, 48, 52, 57, 64, 86, 94, 105, 110, 127, 149, 187, 211, 223, 232, 255, 284, 303, 323, 345, 357, 370, 406, 430, 457, 467, 488, 490, 509, 527, 542, 585, 591, 605, 611, 622, 631, 647, 673, 681, 691, 709, 758, 776, 797, 865, 871, 907, 998, 1009, 1018, 1032, 1058, 1061, 1166, 1202, 1215, 1224, 1239, 1276, 1304, 1350, 1374, 1386, 1406, 1448, 1518, 1536, 1540, 1648, 1656, 1680, 1779, 2169, 3061, 3233, 3454, 3574, 3839, 3891
Zero-point energy: 109.7 kcal/mol
Entropy at 298.15 K (vibrations below 60 cm^-1 counted as 60): 647.3 J/(mol K)
Rotational constants (GHz): 0.425, 0.146, 0.139

### C#Cc1c(NC=O)c(F)cc(F)c1/C(=N\OB(O)O)C(F)(F)F, C11H6BF5N2O4

29
C11H6BF5N2O4
O 2.5114 0.9998 3.8200
H -0.5952 0.4510 3.8829
F -3.1145 -1.9345 -1.7958
C -0.0587 1.6084 -0.7620
O 0.2303 0.7359 4.2749
O 0.9977 0.1432 2.1370
N 2.1215 0.1011 1.3360
C 0.5264 -0.7345 -0.3328
N -2.5361 0.8018 -1.7570
H -2.1320 1.6834 -2.0396
H 3.1498 0.8709 3.1135
F 4.1701 -0.0266 -0.2391
C 3.0266 -0.3896 -0.7956
C -0.3951 0.2228 -0.7844
F 3.1663 -1.6285 -1.2717
O -4.5790 1.7647 -1.9213
C 0.1561 -2.0668 -0.3423
F 2.7958 0.4128 -1.8392
C 0.1982 2.7874 -0.7551
H -1.3381 -3.5311 -0.8396
C -1.6563 -0.1631 -1.2682
B 1.2776 0.6373 3.4262
C -1.9466 -1.5268 -1.2871
H -4.3077 -0.0745 -1.1119
H 0.4372 3.8227 -0.7383
C -1.0735 -2.4856 -0.8167
F 1.0093 -2.9805 0.1243
C -3.9014 0.8261 -1.5820
C 1.8597 -0.3269 0.1649

Vibrational wavenumbers, cm⁻¹: 15, 30, 33, 46, 56, 71, 81, 92, 104, 109, 125, 143, 188, 194, 220, 228, 270, 285, 302, 323, 348, 365, 397, 402, 428, 454, 466, 478, 480, 514, 534, 539, 585, 591, 604, 615, 626, 642, 646, 667, 675, 688, 726, 751, 772, 798, 869, 870, 912, 1000, 1008, 1026, 1032, 1060, 1069, 1161, 1193, 1196, 1237, 1248, 1279, 1304, 1342, 1371, 1398, 1416, 1448, 1515, 1536, 1536, 1648, 1654, 1700, 1778, 2169, 3062, 3233, 3453, 3571, 3836, 3895
Zero-point energy: 109.7 kcal/mol
Entropy at 298.15 K (vibrations below 60 cm^-1 counted as 60): 647.3 J/(mol K)
Rotational constants (GHz): 0.323, 0.180, 0.158